**Computed geometry (gas phase, Å, at the energy minimum)**

C=C[C@H](OC/C=C/COC)C(=O)OC, C10H16O4:

Rotational constants (GHz): 1.016, 0.482, 0.377

30
C=C[C@H](OC/C=C/COC)C(=O)OC
H 3.448 -0.279 -0.784
H -0.714 2.736 -2.066
C 1.457 0.631 -0.892
C 2.947 0.631 -1.088
C -2.004 0.204 -0.501
C -0.457 1.748 -1.689
H -3.077 -2.753 0.313
H -1.387 2.046 0.292
C -1.343 1.361 -0.547
H -1.830 -3.208 1.492
O 0.913 1.847 -1.315
H 1.218 -2.374 2.268
H 0.030 -1.060 2.507
O -2.244 -1.235 1.451
C 3.629 1.662 -1.576
C 1.048 -1.304 2.216
H 1.753 -0.771 2.847
H 3.126 2.571 -1.870
H 1.023 -0.206 -1.454
H -2.984 0.629 1.341
H -3.829 -0.555 0.326
C 1.176 0.364 0.590
C -2.123 -2.459 0.761
O 0.964 1.203 1.421
H -1.361 -2.413 -0.020
H -0.564 1.023 -2.503
O 1.252 -0.951 0.839
H 4.702 1.608 -1.687
C -2.844 -0.214 0.667
H -1.924 -0.482 -1.339

C=C[C@H](OC/C=C\COC)C(=O)OC, C10H16O4:

Rotational constants (GHz): 0.844, 0.391, 0.323

30
C=C[C@H](OC/C=C\COC)C(=O)OC
O 0.645 3.634 0.008
C -3.478 -2.062 0.392
C 1.746 -2.534 1.487
C 1.823 0.902 -1.907
C -1.266 -1.407 0.043
H -3.877 -1.324 -0.300
C -0.216 3.966 1.072
H -3.487 -1.650 1.397
C 1.876 1.977 -1.119
H 2.059 -3.193 2.283
O -1.553 -0.274 0.321
H 0.858 -0.888 -2.584
H -0.410 5.033 1.014
H -1.161 3.420 1.001
H 2.573 0.773 -2.676
H 0.012 -3.640 1.033
O 1.020 -0.857 -0.527
C 0.943 2.251 0.012
H 1.425 1.980 0.962
H 0.245 3.736 2.039
C 0.632 -2.783 0.805
C 0.134 -1.910 -0.314
H 0.026 -2.524 -1.220
H -0.215 0.256 -1.755
H 2.656 2.713 -1.266
O -2.142 -2.421 0.016
H 0.029 1.656 -0.061
H -4.051 -2.980 0.347
C 0.792 -0.173 -1.759
H 2.359 -1.676 1.256

C=C[C@H](OC/C=C\COC)C(C)(C)C, C12H22O2:

Rotational constants (GHz): 1.144, 0.335, 0.305

36
C=C[C@H](OC/C=C\COC)C(C)(C)C
H 1.767 2.694 -1.197
H -2.335 2.339 0.074
H 0.091 0.552 0.365
H -0.066 2.475 -2.925
H 1.377 2.660 0.524
C -1.780 -1.186 0.985
C 0.829 0.199 -1.596
H -2.680 -0.711 1.359
H -0.764 -1.726 -0.842
H 0.589 0.237 -2.653
H -1.449 3.861 0.247
H -1.745 2.254 -2.415
H 0.908 4.049 -0.458
H -0.944 3.814 -2.194
O 0.352 -3.680 2.162
C -0.801 2.733 -2.163
H -1.207 -1.707 2.922
O -1.471 0.221 -0.952
C 1.966 -0.364 -1.190
H 2.679 -0.770 -1.893
C -0.194 0.787 -0.669
C 1.013 2.964 -0.459
H -1.046 2.481 1.273
C -0.943 -1.732 1.871
H 2.401 -3.760 2.464
H 0.564 -2.462 0.507
H 2.218 -0.419 -0.138
C 1.592 -4.326 1.991
H -2.507 -1.494 -0.991
H 1.517 -5.303 2.460
C 0.365 -2.392 1.580
C -1.357 2.774 0.269
C -0.335 2.316 -0.770
H 1.829 -4.453 0.930
H 1.179 -1.801 2.026
C -1.608 -1.122 -0.502

C=C[C@H](OC/C=C/COC)C(N)=O, C9H15NO3:

Rotational constants (GHz): 1.274, 0.341, 0.318

28
C=C[C@H](OC/C=C/COC)C(N)=O
O -1.622 3.362 -0.435
H 1.241 3.158 -1.722
C -1.293 -2.710 -0.269
N 0.281 3.446 -1.674
H -1.434 -0.997 -1.624
C 0.559 2.499 1.493
H -0.230 3.049 1.990
H 1.845 0.081 -1.928
H -1.524 -3.461 -1.038
H 2.559 1.854 1.519
C 0.440 -0.953 -0.690
C 0.928 0.281 -1.375
H -0.035 4.253 -2.179
O 1.282 1.307 -0.445
H -0.088 -4.719 1.975
C -0.847 -4.390 1.272
H -1.777 -4.191 1.814
H -0.616 1.134 0.364
H -2.240 -2.479 0.238
C -0.496 2.971 -0.673
H 0.176 0.651 -2.080
O -0.363 -3.224 0.648
C 0.160 1.884 0.185
C 1.776 2.403 2.021
H -1.030 -5.183 0.541
C -0.763 -1.476 -0.918
H 1.107 -1.421 0.023
H 2.003 2.871 2.968

C=C[C@H](OC/C=C/COC)OC(F)(F)F, C9H13F3O3:

Rotational constants (GHz): 0.846, 0.295, 0.260

28
C=C[C@H](OC/C=C/COC)OC(F)(F)F
C 1.942 2.525 2.376
H -0.568 -1.741 -0.516
O -0.944 0.728 2.615
H -1.921 0.027 0.363
H -2.241 1.322 -0.799
H -0.006 3.328 2.538
C -1.462 0.814 -0.236
F -0.487 -1.401 2.149
C -0.423 0.252 -1.153
H 1.761 -2.061 -1.521
H 0.058 -1.439 -4.546
C 0.957 -1.608 -2.100
H 2.556 1.692 2.060
H 0.601 0.595 1.233
H 2.442 3.370 2.825
H -1.324 -1.695 -3.460
C 0.623 2.506 2.222
F 0.707 -0.389 3.614
H 1.384 -0.814 -2.724
F -1.359 -0.839 4.038
C -0.091 1.355 1.605
H -0.749 -3.022 -4.492
C -0.524 -0.444 3.093
C -0.442 -2.167 -3.898
C -0.079 -1.036 -1.180
H 0.067 0.958 -1.816
O 0.443 -2.647 -2.909
O -0.920 1.831 0.616

C=C[C@H](OC/C=C\COC)OC(F)(F)F, C9H13F3O3:

Rotational constants (GHz): 0.653, 0.516, 0.415

28
C=C[C@H](OC/C=C\COC)OC(F)(F)F
H -1.452 -2.373 -0.665
F -0.364 1.142 1.946
H -1.129 -4.144 -0.238
C 0.591 -1.305 0.721
H 2.592 -0.261 -2.126
O 0.456 -0.921 2.132
H 1.781 0.890 0.627
H -2.534 2.661 -1.286
F -1.730 -0.512 1.971
C 2.284 0.160 -0.005
H 0.351 2.155 -0.240
H 0.815 -3.445 1.119
C 1.974 0.329 -1.459
H 0.833 1.010 -3.059
H -0.240 2.785 -1.780
C -0.016 1.866 -1.228
H -3.115 1.192 -0.468
F -0.629 0.001 3.753
H -2.015 2.300 0.378
H 3.354 0.232 0.174
C -2.268 1.861 -0.590
C -0.850 -3.105 -0.143
C -0.545 -0.102 2.437
O 1.924 -1.170 0.401
C 0.980 1.048 -1.987
O -1.197 1.091 -1.097
H -0.051 -0.652 0.124
C 0.196 -2.733 0.588